Electron affinities of radicals (calculated, isolated molecules, 298.15 K, from a machine-learned potential, ±0.5 kcal/mol):

radical: anion | electron affinity (kcal/mol)
- [C]#COc1cc(F)ns1: [C-]#COc1cc(F)ns1 | 84.2